# Reaction energies, computed (isolated molecules, 298.15 K, from a machine-learned potential, ±0.03 eV)

{"reaction": "C#Cc1c[nH]c(O)n1 + hydrogen ([H][H]) = C=Cc1c[nH]c(O)n1", "type": "hydrogenation of the C#C bond to C=C", "reaction_enthalpy_ev": -1.889, "gibbs_energy_of_reaction_ev": -1.502}
{"reaction": "C#Cc1c[nH]c(O)n1 + nitric acid (O[N+](=O)[O-]) = C#Cc1nc(O)[nH]c1[N+](=O)[O-] + water (O)", "type": "nitration of the aromatic ring with nitric acid", "reaction_enthalpy_ev": -1.157, "gibbs_energy_of_reaction_ev": -1.096}
{"reaction": "C#Cc1c[nH]c(O)n1 + chlorine (ClCl) = C#Cc1nc(O)[nH]c1Cl + hydrogen chloride (Cl)", "type": "chlorination of the aromatic ring", "reaction_enthalpy_ev": -1.105, "gibbs_energy_of_reaction_ev": -1.092}
{"reaction": "C#Cc1c[nH]c(O)n1 + methane (C) = acetylene (C#C) + Cc1c[nH]c(O)n1", "type": "exchange of groups with methane", "reaction_enthalpy_ev": 0.267, "gibbs_energy_of_reaction_ev": 0.255}
{"reaction": "C#Cc1c[nH]c(S)n1 + nitric acid (O[N+](=O)[O-]) = C#Cc1nc(S)[nH]c1[N+](=O)[O-] + water (O)", "type": "nitration of the aromatic ring with nitric acid", "reaction_enthalpy_ev": -1.131, "gibbs_energy_of_reaction_ev": -1.057}
{"reaction": "C#Cc1c[nH]c(S)n1 + methane (C) = acetylene (C#C) + Cc1c[nH]c(S)n1", "type": "exchange of groups with methane", "reaction_enthalpy_ev": 0.256, "gibbs_energy_of_reaction_ev": 0.239}
{"reaction": "C#Cc1c[nH]c(S)n1 + chlorine (ClCl) = C#Cc1nc(S)[nH]c1Cl + hydrogen chloride (Cl)", "type": "chlorination of the aromatic ring", "reaction_enthalpy_ev": -1.105, "gibbs_energy_of_reaction_ev": -1.089}
{"reaction": "C#Cc1c[nH]c(S)n1 + hydrogen ([H][H]) = C=Cc1c[nH]c(S)n1", "type": "hydrogenation of the C#C bond to C=C", "reaction_enthalpy_ev": -1.888, "gibbs_energy_of_reaction_ev": -1.500}